**Enthalpies of isomers, computed (gas phase, 298.15 K)**

C11H9FN2O4 (±3 kJ/mol)

| isomer | relative enthalpy (kJ/mol) |
| --- | --- |
| COC(=O)c1c(OC)cc2nc(O)ncc2c1F | 0 |
| O=C1NC(=O)[C@H](c2ccc([N+](=O)[O-])cc2)[C@H]1CF | 164 |

C8H13BN2O3S (±1 kJ/mol)

| isomer | relative enthalpy (kJ/mol) |
| --- | --- |
| N#C[C@H]1C[C@H]2OCC[C@@H](B(O)O)[C@@]2(N)S1 | 0 |
| N#C[C@H]1C[C@H]2OCC[C@@H](B(O)O)[C@]2(N)S1 | 7 |
| N#C[C@H]1C[C@H]2OCC[C@H](B(O)O)[C@@]2(N)S1 | 13 |
| N#C[C@H]1C[C@H]2OCC[C@H](B(O)O)[C@]2(N)S1 | 33 |

C12H12O3 (±1 kJ/mol)

| isomer | relative enthalpy (kJ/mol) |
| --- | --- |
| CC(=O)OC/C=C/c1cccc(C=O)c1 | 0 |
| CC(=O)OC/C=C\c1cccc(C=O)c1 | 5 |

C8H10ClN3O5 (±3 kJ/mol)

| isomer | relative enthalpy (kJ/mol) |
| --- | --- |
| C[C@]1(Cl)CO[C@@H](C(=O)O)[C@]1(C)Oc1nnon1 | 0 |
| C[C@](Cl)(OC(=O)c1nnon1)[C@H](C=O)CCO | 45 |